**Conformers (calculated, gas phase, atoms numbered as in the SMILES, hydrogens last, ±0.1 kcal/mol)**

**NC[C@H]1CC[C@@H]1CO[C@@H]1CCCNC1**

{"conformer": "1", "shape": "H15-N1-C2-C3 167°; N1-C2-C3-C4 -59°; C5-C6-C7-O8 -176°; C6-C7-O8-C9 174°; C7-O8-C9-C10 -83°; O8 on C9 equatorial", "relative_energy_kcal_per_mol": 0.00}
{"conformer": "2", "shape": "H15-N1-C2-C3 74°; N1-C2-C3-C4 -52°; C5-C6-C7-O8 -52°; C6-C7-O8-C9 -176°; C7-O8-C9-C10 -159°; O8 on C9 axial", "relative_energy_kcal_per_mol": 0.21}
{"conformer": "3", "shape": "H15-N1-C2-C3 180°; N1-C2-C3-C4 -172°; C5-C6-C7-O8 -54°; C6-C7-O8-C9 -174°; C7-O8-C9-C10 -74°; O8 on C9 equatorial", "relative_energy_kcal_per_mol": 0.24}
{"conformer": "4", "shape": "H15-N1-C2-C3 -77°; N1-C2-C3-C4 -55°; C5-C6-C7-O8 -52°; C6-C7-O8-C9 -169°; C7-O8-C9-C10 -67°; O8 on C9 axial", "relative_energy_kcal_per_mol": 0.56}
{"conformer": "5", "shape": "H15-N1-C2-C3 65°; N1-C2-C3-C4 67°; C5-C6-C7-O8 70°; C6-C7-O8-C9 179°; C7-O8-C9-C10 -163°; O8 on C9 axial", "relative_energy_kcal_per_mol": 0.78}

**NC[C@H]1CC[C@]2(CN)CC[C@H](Cc3cnn[nH]3)N[C@H]2C1**

{"conformer": "1", "shape": "H21-N1-C2-C3 -75°; N1-C2-C3-C4 61°; C5-C6-C7-N8 169°; C6-C7-N8-H32 -160°; C10-C11-C12-C13 173°; C2 on C3 equatorial; C7 on C6 axial; C9 on C6 equatorial; N18 on C19 equatorial; C5 on C6 equatorial; C7 on C6 axial; C12 on C11 axial; C20 on C19 equatorial; hydrogen bond N17-H···N18 2.11 Å; hydrogen bond N18-H···N8 2.19 Å", "relative_energy_kcal_per_mol": 0.00}
{"conformer": "2", "shape": "H21-N1-C2-C3 74°; N1-C2-C3-C4 174°; C5-C6-C7-N8 -67°; C6-C7-N8-H32 165°; C10-C11-C12-C13 -174°; C2 on C3 equatorial; C7 on C6 axial; C9 on C6 equatorial; N18 on C19 equatorial; C5 on C6 equatorial; C7 on C6 axial; C12 on C11 axial; C20 on C19 equatorial", "relative_energy_kcal_per_mol": 1.17}
{"conformer": "3", "shape": "H21-N1-C2-C3 -56°; N1-C2-C3-C4 174°; C5-C6-C7-N8 -66°; C6-C7-N8-H32 163°; C10-C11-C12-C13 -173°; C2 on C3 equatorial; C7 on C6 axial; C9 on C6 equatorial; N18 on C19 equatorial; C5 on C6 equatorial; C7 on C6 axial; C12 on C11 axial; C20 on C19 equatorial", "relative_energy_kcal_per_mol": 1.45}
{"conformer": "4", "shape": "H21-N1-C2-C3 -61°; N1-C2-C3-C4 62°; C5-C6-C7-N8 -66°; C6-C7-N8-H32 164°; C10-C11-C12-C13 -174°; C2 on C3 equatorial; C7 on C6 axial; C9 on C6 equatorial; N18 on C19 equatorial; C5 on C6 equatorial; C7 on C6 axial; C12 on C11 axial; C20 on C19 equatorial", "relative_energy_kcal_per_mol": 1.58}
{"conformer": "5", "shape": "H21-N1-C2-C3 73°; N1-C2-C3-C4 173°; C5-C6-C7-N8 -66°; C6-C7-N8-H32 -64°; C10-C11-C12-C13 -175°; C2 on C3 equatorial; C7 on C6 axial; C9 on C6 equatorial; N18 on C19 equatorial; C5 on C6 equatorial; C7 on C6 axial; C12 on C11 axial; C20 on C19 equatorial", "relative_energy_kcal_per_mol": 1.83}

**NC[C@H]1CC[C@]2(N[C@H]3CCCCN3)c3nc[nH]c3C[C@@H]2O1**

{"conformer": "1", "shape": "H22-N1-C2-C3 178°; N1-C2-C3-C4 -59°; C5-C6-N7-C8 35°; C6-N7-C8-C9 67°", "relative_energy_kcal_per_mol": 0.00}
{"conformer": "2", "shape": "H22-N1-C2-C3 -64°; N1-C2-C3-C4 178°; C5-C6-N7-C8 -96°; C6-N7-C8-C9 66°", "relative_energy_kcal_per_mol": 0.14}
{"conformer": "3", "shape": "H22-N1-C2-C3 -172°; N1-C2-C3-C4 -50°; C5-C6-N7-C8 82°; C6-N7-C8-C9 158°", "relative_energy_kcal_per_mol": 1.23}
{"conformer": "4", "shape": "H22-N1-C2-C3 -52°; N1-C2-C3-C4 -64°; C5-C6-N7-C8 45°; C6-N7-C8-C9 155°", "relative_energy_kcal_per_mol": 1.41}
{"conformer": "5", "shape": "H22-N1-C2-C3 -167°; N1-C2-C3-C4 68°; C5-C6-N7-C8 -76°; C6-N7-C8-C9 150°; hydrogen bond N13-H···N15 2.19 Å", "relative_energy_kcal_per_mol": 3.62}

**NC[C@H]1CC[C@]2(N[C@@H]3CCCCN3)c3nc[nH]c3C[C@H]2O1**

{"conformer": "1", "shape": "H22-N1-C2-C3 64°; N1-C2-C3-C4 -67°; C5-C6-N7-C8 -49°; C6-N7-C8-C9 -72°; C2 on C3 equatorial; N7 on C6 axial; C14 on C6 equatorial; C19 on C20 equatorial; N7 on C8 equatorial; hydrogen bond N7-H···O21 2.22 Å", "relative_energy_kcal_per_mol": 0.00}
{"conformer": "2", "shape": "H22-N1-C2-C3 -54°; N1-C2-C3-C4 -61°; C5-C6-N7-C8 -72°; C6-N7-C8-C9 -142°; C2 on C3 equatorial; N7 on C6 axial; C14 on C6 equatorial; C19 on C20 equatorial; N7 on C8 axial", "relative_energy_kcal_per_mol": 2.66}
{"conformer": "3", "shape": "H22-N1-C2-C3 167°; N1-C2-C3-C4 62°; C5-C6-N7-C8 -72°; C6-N7-C8-C9 -138°; C2 on C3 equatorial; N7 on C6 axial; C14 on C6 equatorial; C19 on C20 equatorial; N7 on C8 axial", "relative_energy_kcal_per_mol": 3.42}
{"conformer": "4", "shape": "H22-N1-C2-C3 177°; N1-C2-C3-C4 -62°; C5-C6-N7-C8 -50°; C6-N7-C8-C9 -72°", "relative_energy_kcal_per_mol": 5.36}